Conformers of COc1nn[nH]c1[P@@](C)CN, calculated (isolated molecules, atoms numbered as in the SMILES, hydrogens last, from a machine-learned potential, ±0.4 kJ/mol)

| conformer | shape | ΔE (kJ/mol) |
| --- | --- | --- |
| 1 | C1-O2-C3-N4 -2°; N6-C7-P8-C9 -73°; C7-P8-C10-N11 -55°; P8-C10-N11-H21 -70°; hydrogen bond N6-H···N11 2.10 Å | 0.0 |
| 2 | C1-O2-C3-N4 0°; N6-C7-P8-C9 -139°; C7-P8-C10-N11 70°; P8-C10-N11-H21 61°; hydrogen bond N6-H···N11 2.18 Å | 0.9 |
| 3 | C1-O2-C3-N4 -2°; N6-C7-P8-C9 131°; C7-P8-C10-N11 69°; P8-C10-N11-H21 57° | 5.6 |
| 4 | C1-O2-C3-N4 -2°; N6-C7-P8-C9 136°; C7-P8-C10-N11 77°; P8-C10-N11-H21 69° | 9.5 |